# Tautomers (calculated, isolated molecules, 298.15 K, ±0.4 kcal/mol)

{"tautomer_a": "CC(=O)CC1CCO1", "tautomer_b": "C=C(O)CC1CCO1", "delta_h_a_to_b_kcal_per_mol": 8.9, "delta_g_a_to_b_kcal_per_mol": 10.0}
{"tautomer_a": "CC(=O)CC1CCO1", "tautomer_b": "CC(O)=CC1CCO1", "delta_h_a_to_b_kcal_per_mol": 6.9, "delta_g_a_to_b_kcal_per_mol": 7.4}